# Calculated heats of reaction (gas phase, 298.15 K, from a machine-learned potential, ±0.03 eV)

| reaction | type | ΔH (eV) | Gibbs energy of reaction (eV) |
| --- | --- | --- | --- |
| CNC(=O)COC(=O)OCC(=O)OC + O → COC(=O)COC(=O)OCC(=O)O + CN | reverse of the condensation of the acid with methylamine | 0.457 | 0.417 |
| COC(=O)C(Cl)OC(=O)OCC(=O)O + Cl → COC(=O)COC(=O)OCC(=O)O + ClCl | reverse of the chlorination of a saturated carbon | 1.051 | 1.024 |
| O=C(O)COC(=O)OCC(=O)OCCl + Cl → COC(=O)COC(=O)OCC(=O)O + ClCl | reverse of the chlorination of a saturated carbon | 1.109 | 1.081 |
| COC(=O)CO + O=C(O)COC(=O)O → COC(=O)COC(=O)OCC(=O)O + O | reverse of the hydrolysis of the C(=O)-O bond | -0.047 | 0.044 |
| CC(C)C + Cc1cc(C(=O)Nc2cnco2)no1 → CC(C)(C)c1cc(C(=O)Nc2cnco2)no1 + C | reverse of the exchange of groups with methane | -0.206 | -0.099 |
| CC(C)(C)c1cc(C(=O)O)no1 + Nc1cnco1 → CC(C)(C)c1cc(C(=O)Nc2cnco2)no1 + O | reverse of the hydrolysis of the C(=O)-N bond | -0.281 | -0.198 |
| CC(C)(C)c1cc(C(=O)Nc2ocnc2[N+](=O)[O-])no1 + O → CC(C)(C)c1cc(C(=O)Nc2cnco2)no1 + O[N+](=O)[O-] | reverse of the nitration of the aromatic ring with nitric acid | 1.086 | 0.999 |
| CC(C)(C)c1nc(CO)sc1[N+](=O)[O-] + O → CC(C)(C)c1csc(CO)n1 + O[N+](=O)[O-] | reverse of the nitration of the aromatic ring with nitric acid | 0.849 | 0.764 |
| CC(C)(CCl)c1csc(CO)n1 + Cl → CC(C)(C)c1csc(CO)n1 + ClCl | reverse of the chlorination of a saturated carbon | 1.247 | 1.218 |
| CC(C)(C)c1csc(C(O)Cl)n1 + Cl → CC(C)(C)c1csc(CO)n1 + ClCl | reverse of the chlorination of a saturated carbon | 1.399 | 1.350 |
| CC(C)(C)c1nc(CO)sc1Cl + Cl → CC(C)(C)c1csc(CO)n1 + ClCl | reverse of the chlorination of the aromatic ring | 0.950 | 0.921 |
| CC(=N)N + COC(C)=O → CC(=O)OCC(=N)N + C | reverse of the exchange of groups with methane | -0.136 | -0.009 |
| CC(=O)OC(Cl)C(=N)N + Cl → CC(=O)OCC(=N)N + ClCl | reverse of the chlorination of a saturated carbon | 1.176 | 1.149 |
| N=C(N)COC(=O)CCl + Cl → CC(=O)OCC(=N)N + ClCl | reverse of the chlorination of a saturated carbon | 0.969 | 0.954 |
| CC + N=C(N)COC=O → CC(=O)OCC(=N)N + C | reverse of the exchange of groups with methane | -0.464 | -0.455 |